Computed reaction enthalpies from bond strengths (gas phase, 298.15 K, bond dissociation enthalpies in kcal/mol, ±0.6 kcal/mol)

COC(=O)C(NC(=O)c1ccccc1)S(C)(=O)=O + [H][H] (hydrogen) -> COC=O (methyl formate) + CS(=O)(=O)CNC(=O)c1ccccc1
Broken: C-C in COC(=O)C(NC(=O)c1ccccc1)S(C)(=O)=O 82.6, H-H in [H][H] (hydrogen) 104.1
Formed: C-H in COC=O (methyl formate) 99.4, C-H in CS(=O)(=O)CNC(=O)c1ccccc1 92.9
ΔH = 186.7 - 192.3 = -5.6 kcal/mol

COC(=O)C(O)NC(=O)c1ccccc1 + O (water) -> COC(=O)C(O)O + NC(=O)c1ccccc1 (carbamoylbenzene)
Broken: C-N in COC(=O)C(O)NC(=O)c1ccccc1 80.6, O-H in O (water) 118.6
Formed: C-O in COC(=O)C(O)O 84.7, N-H in NC(=O)c1ccccc1 (carbamoylbenzene) 110.4
ΔH = 199.2 - 195.1 = 4.1 kcal/mol

COC(C#N)NC(=O)c1ccccc1 + C (methane) -> CC(=O)c1ccccc1 (acetophenone) + COC(N)C#N
Broken: C-N in COC(C#N)NC(=O)c1ccccc1 96.8, C-H in C (methane) 104.7
Formed: C-C in CC(=O)c1ccccc1 (acetophenone) 84.9, N-H in COC(N)C#N 104.8
ΔH = 201.5 - 189.7 = 11.8 kcal/mol